**Conformers, calculated (gas phase, atoms numbered as in the SMILES, hydrogens last, from a machine-learned potential, ±0.4 kJ/mol)**

CC(C)N1CCN(CN)CC1

conformer,shape,energy above the lowest (kJ/mol)
1,C1-C2-N4-C5 54°; C6-N7-C8-N9 -69°; N7-C8-N9-H25 70°; C2 on N4 equatorial; C8 on N7 equatorial,0.0
2,C1-C2-N4-C5 -162°; C6-N7-C8-N9 -68°; N7-C8-N9-H25 171°; C2 on N4 equatorial; C8 on N7 equatorial,2.3
3,C1-C2-N4-C5 56°; C6-N7-C8-N9 -67°; N7-C8-N9-H25 -69°; C2 on N4 equatorial; C8 on N7 equatorial,2.3
4,C1-C2-N4-C5 -59°; C6-N7-C8-N9 -68°; N7-C8-N9-H25 -70°; C2 on N4 equatorial; C8 on N7 equatorial,2.9
5,C1-C2-N4-C5 -56°; C6-N7-C8-N9 -64°; N7-C8-N9-H25 -156°; C2 on N4 equatorial; C8 on N7 equatorial,6.5

CC(C)N1CCN(Cl)CC1

conformer,shape,energy above the lowest (kJ/mol)
1,C1-C2-N4-C5 163°; C2 on N4 equatorial; Cl8 on N7 equatorial,0.0
2,C1-C2-N4-C5 -163°; C2 on N4 equatorial; Cl8 on N7 axial,6.3
3,C1-C2-N4-C5 -59°; C2 on N4 equatorial; Cl8 on N7 axial,7.5

CC(C)N1CCN(S)CC1

conformer,shape,energy above the lowest (kJ/mol)
1,C1-C2-N4-C5 -71°; C6-N7-S8-H22 64°; C2 on N4 equatorial; S8 on N7 equatorial,0.0
2,C1-C2-N4-C5 180°; C6-N7-S8-H22 63°; C2 on N4 equatorial; S8 on N7 equatorial,1.0
3,C1-C2-N4-C5 -55°; C6-N7-S8-H22 66°; C2 on N4 equatorial; S8 on N7 axial,8.9
4,C1-C2-N4-C5 164°; C6-N7-S8-H22 118°; C2 on N4 equatorial; S8 on N7 equatorial,11.1

CCN1CCN(C(=O)O)CC1

conformer,shape,energy above the lowest (kJ/mol)
1,C1-C2-N3-C4 -68°; C5-N6-C7-O8 173°; N6-C7-O9-H21 -179°,0.0
2,C1-C2-N3-C4 -170°; C5-N6-C7-O8 171°; N6-C7-O9-H21 -178°,0.0
3,C1-C2-N3-C4 -64°; C5-N6-C7-O8 5°; N6-C7-O9-H21 -179°,4.7